# Computed bond dissociation enthalpies (gas phase, 298.15 K, machine-learned potential, ±0.5 kcal/mol)

## N#CCC1CCC=C1N

| bond | radicals formed | bond dissociation enthalpy (kcal/mol) |
| --- | --- | --- |
| C-C | [CH2]C#N + NC1=CCC[CH]1 | 69.9 |
| C-H | N#CCC1C[CH]C=C1N + [H] | 84.3 |
| C-H | N#CC[C]1CCC=C1N + [H] | 85.2 |
| N-H | N#CCC1CCC=C1[NH] + [H] | 85.8 |
| C-H | N#C[CH]C1CCC=C1N + [H] | 93.4 |
| C-H | N#CCC1[CH]CC=C1N + [H] | 97.5 |
| C-N | N#CCC1[C]=CCC1 + [NH2] | 107.2 |
| C-H | N#CCC1CC[C]=C1N + [H] | 115.3 |
| C-C | [C]#N + [CH2]C1CCC=C1N | 122.1 |

## NC(=O)C1C=CCC1

| bond | radicals formed | bond dissociation enthalpy (kcal/mol) |
| --- | --- | --- |
| C-C | N[C]=O + [CH]1C=CCC1 | 71.5 |
| C-H | NC(=O)[C]1C=CCC1 + [H] | 79.6 |
| C-H | NC(=O)C1C=C[CH]C1 + [H] | 84.4 |
| C-H | NC(=O)C1[CH]CC=C1 + [H] | 97.0 |
| C-N | [NH2] + O=[C]C1C=CCC1 | 98.5 |
| N-H | [NH]C(=O)C1C=CCC1 + [H] | 112.0 |
| C-H | NC(=O)C1C=[C]CC1 + [H] | 113.6 |
| C-H | NC(=O)C1[C]=CCC1 + [H] | 114.0 |